# Bonds broken and formed (calculated, gas phase, 298.15 K, bond dissociation enthalpies in kJ/mol, ±2 kJ/mol)

CC(C)C1CCN(C(C)C)C(=O)C1 + hydrogen chloride, Cl → CC(C)Cl + CC(C)N1CCCCC1=O: ΔH 22.2 kJ/mol
  broken: C-C in CC(C)C1CCN(C(C)C)C(=O)C1 357.5, Cl-H in hydrogen chloride, Cl 431.1
  formed: C-Cl in CC(C)Cl 356.8, C-H in CC(C)N1CCCCC1=O 409.6

CC(C)C1CCN(C(F)(F)F)C(=O)C1 + hydrogen fluoride, F → fluoromethane, CF + CCC1CCN(C(F)(F)F)C(=O)C1: ΔH 61.4 kJ/mol
  broken: C-C in CC(C)C1CCN(C(F)(F)F)C(=O)C1 366.9, F-H in hydrogen fluoride, F 570.3
  formed: C-F in fluoromethane, CF 461.5, C-H in CCC1CCN(C(F)(F)F)C(=O)C1 414.3